Geometry and vibrations, computed (isolated molecules, Å, at the energy minimum)

**C=Cc1cocc1S(C)(=O)=O, C7H8O3S**

Frequencies (harmonic, cm-1): 73, 100, 135, 162, 216, 226, 251, 306, 323, 328, 419, 492, 506, 569, 606, 627, 666, 717, 783, 805, 856, 890, 963, 976, 980, 1024, 1044, 1089, 1132, 1187, 1201, 1246, 1287, 1341, 1354, 1374, 1408, 1458, 1463, 1466, 1559, 1590, 1692, 3057, 3154, 3162, 3165, 3176, 3261, 3281, 3299
Zero-point energy: 89.3 kcal/mol
Entropy at 298.15 K (vibrations below 60 cm^-1 counted as 60): 418.3 J/(mol K)
Rotational constants (GHz): 1.374, 0.971, 0.653

19
C=Cc1cocc1S(C)(=O)=O
C 1.470 -1.935 -0.228
C 1.395 -1.149 0.851
C 0.832 0.194 0.926
C 1.047 1.038 1.973
O 0.412 2.229 1.803
C -0.245 2.152 0.630
C -0.031 0.948 0.040
S -0.803 0.561 -1.475
C -1.919 -0.731 -1.034
O 0.159 0.017 -2.387
O -1.568 1.713 -1.849
H 1.927 -2.910 -0.147
H 1.119 -1.618 -1.198
H 1.808 -1.508 1.787
H 1.621 0.931 2.875
H -0.823 3.004 0.323
H -1.351 -1.553 -0.603
H -2.400 -1.043 -1.958
H -2.648 -0.340 -0.330

**C/C(=C\CC(=O)O)C1CC1, C8H12O2**

Frequencies (harmonic, cm-1): 23, 38, 71, 82, 131, 186, 234, 273, 338, 401, 437, 512, 533, 572, 629, 653, 754, 804, 823, 851, 901, 923, 937, 964, 1015, 1047, 1051, 1085, 1090, 1135, 1147, 1156, 1200, 1205, 1228, 1252, 1300, 1358, 1412, 1418, 1431, 1456, 1471, 1489, 1498, 1516, 1735, 1820, 3033, 3036, 3089, 3114, 3137, 3141, 3143, 3154, 3182, 3232, 3246, 3774
Zero-point energy: 117.0 kcal/mol
Entropy at 298.15 K (vibrations below 60 cm^-1 counted as 60): 435.7 J/(mol K)
Rotational constants (GHz): 2.526, 0.653, 0.560

22
C/C(=C\CC(=O)O)C1CC1
C 0.376 2.009 -0.312
C 0.429 0.640 0.301
C 0.533 -0.505 -0.380
C 0.585 -0.658 -1.866
C -0.334 -1.745 -2.361
O -0.984 -2.494 -1.682
O -0.338 -1.802 -3.711
C 0.348 0.651 1.788
C -0.173 -0.513 2.573
C -1.008 0.732 2.445
H 1.203 2.616 0.060
H -0.544 2.516 -0.017
H 0.432 2.000 -1.397
H 0.578 -1.432 0.176
H 0.330 0.255 -2.400
H 1.589 -0.931 -2.202
H -0.935 -2.522 -3.947
H 1.120 1.239 2.270
H -0.505 -1.384 2.030
H 0.287 -0.719 3.528
H -1.867 0.678 1.793
H -1.122 1.369 3.310

**C=C[C@H]1CCN(C(C)=O)C(=O)C1, C9H13NO2**

Frequencies (harmonic, cm-1): 37, 67, 78, 97, 168, 222, 238, 247, 290, 304, 358, 405, 440, 481, 503, 576, 589, 633, 666, 681, 708, 838, 915, 939, 943, 959, 989, 1018, 1023, 1044, 1067, 1101, 1141, 1166, 1180, 1195, 1260, 1279, 1301, 1306, 1324, 1325, 1343, 1373, 1399, 1412, 1431, 1463, 1465, 1470, 1485, 1494, 1527, 1696, 1756, 1758, 3020, 3029, 3036, 3044, 3073, 3096, 3122, 3131, 3139, 3147, 3156, 3172, 3239
Zero-point energy: 132.3 kcal/mol
Entropy at 298.15 K (vibrations below 60 cm^-1 counted as 60): 449.2 J/(mol K)
Rotational constants (GHz): 2.140, 0.542, 0.450

25
C=C[C@H]1CCN(C(C)=O)C(=O)C1
C 3.523 -1.866 -0.599
C 2.813 -0.807 -0.216
C 1.319 -0.762 -0.154
C 0.812 -0.441 1.244
C -0.700 -0.472 1.279
N -1.308 0.406 0.265
C -2.632 0.804 0.556
C -3.312 1.826 -0.307
O -3.172 0.342 1.537
C -0.707 0.613 -0.977
O -1.307 1.067 -1.927
C 0.771 0.305 -1.095
H 3.038 -2.784 -0.902
H 4.602 -1.844 -0.620
H 3.327 0.104 0.080
H 0.929 -1.740 -0.452
H 1.176 0.544 1.546
H 1.188 -1.165 1.967
H -1.078 -0.149 2.244
H -1.060 -1.491 1.124
H -3.675 1.360 -1.219
H -2.638 2.622 -0.607
H -4.146 2.213 0.270
H 0.952 0.061 -2.140
H 1.285 1.252 -0.897

**O=[N+]([O-])c1ccc(/C=N/Cc2ccccc2)cc1, C14H12N2O2**

Frequencies (harmonic, cm-1): 14, 21, 32, 53, 62, 110, 166, 171, 232, 254, 304, 349, 365, 409, 411, 419, 466, 501, 522, 539, 614, 628, 639, 695, 700, 710, 760, 764, 822, 851, 855, 859, 877, 887, 926, 969, 988, 989, 1006, 1008, 1015, 1020, 1033, 1048, 1054, 1108, 1118, 1132, 1173, 1189, 1198, 1232, 1234, 1250, 1320, 1328, 1345, 1352, 1372, 1385, 1405, 1444, 1489, 1495, 1532, 1533, 1585, 1635, 1649, 1651, 1654, 1701, 2992, 3012, 3064, 3172, 3181, 3186, 3190, 3198, 3208, 3213, 3236, 3237
Zero-point energy: 146.5 kcal/mol
Entropy at 298.15 K (vibrations below 60 cm^-1 counted as 60): 520.9 J/(mol K)
Rotational constants (GHz): 1.235, 0.137, 0.132

30
O=[N+]([O-])c1ccc(/C=N/Cc2ccccc2)cc1
O 1.404 6.271 -1.360
N 0.437 5.546 -1.543
O -0.664 5.930 -1.906
C 0.613 4.106 -1.310
C -0.472 3.260 -1.506
C -0.302 1.904 -1.286
C 0.939 1.406 -0.877
C 1.137 -0.031 -0.633
N 0.202 -0.876 -0.788
C 0.513 -2.266 -0.497
C -0.380 -2.785 0.601
C 0.164 -3.280 1.782
C -0.661 -3.761 2.795
C -2.040 -3.744 2.634
C -2.591 -3.243 1.457
C -1.766 -2.767 0.447
C 2.008 2.282 -0.689
C 1.853 3.645 -0.904
H -1.417 3.672 -1.822
H -1.120 1.212 -1.425
H 2.140 -0.331 -0.308
H 0.333 -2.835 -1.411
H 1.564 -2.400 -0.215
H 1.239 -3.291 1.911
H -0.226 -4.145 3.707
H -2.683 -4.116 3.418
H -3.664 -3.226 1.327
H -2.192 -2.371 -0.465
H 2.967 1.895 -0.371
H 2.665 4.341 -0.765

**O=[N+]([O-])c1ccc(/C=N\Cc2ccccc2)cc1, C14H12N2O2**

Frequencies (harmonic, cm-1): 11, 28, 35, 58, 70, 103, 163, 182, 254, 271, 325, 358, 383, 408, 419, 432, 476, 503, 527, 554, 626, 630, 638, 689, 709, 721, 746, 762, 814, 836, 859, 864, 871, 890, 925, 947, 991, 992, 1000, 1007, 1009, 1019, 1034, 1039, 1051, 1104, 1122, 1132, 1173, 1198, 1200, 1216, 1224, 1263, 1314, 1321, 1343, 1349, 1380, 1385, 1402, 1442, 1487, 1510, 1532, 1533, 1585, 1632, 1646, 1650, 1653, 1694, 3021, 3065, 3095, 3166, 3183, 3188, 3192, 3198, 3203, 3209, 3234, 3236
Zero-point energy: 146.8 kcal/mol
Entropy at 298.15 K (vibrations below 60 cm^-1 counted as 60): 516.2 J/(mol K)
Rotational constants (GHz): 0.844, 0.205, 0.173

30
O=[N+]([O-])c1ccc(/C=N\Cc2ccccc2)cc1
O -5.205 2.290 -1.153
N -4.576 1.337 -0.717
O -5.061 0.255 -0.422
C -3.127 1.506 -0.534
C -2.550 2.720 -0.871
C -1.185 2.873 -0.683
C -0.407 1.820 -0.193
C 1.047 2.049 0.010
N 2.031 1.302 -0.295
C 1.808 0.041 -0.989
C 1.950 -1.145 -0.065
C 1.230 -2.310 -0.326
C 1.364 -3.426 0.494
C 2.218 -3.384 1.590
C 2.936 -2.223 1.858
C 2.804 -1.109 1.036
C -1.023 0.613 0.146
C -2.392 0.450 -0.021
H -3.165 3.515 -1.262
H -0.713 3.815 -0.926
H 1.296 3.002 0.476
H 2.579 -0.020 -1.760
H 0.838 -0.006 -1.491
H 0.556 -2.342 -1.174
H 0.797 -4.321 0.280
H 2.320 -4.247 2.233
H 3.598 -2.183 2.711
H 3.358 -0.205 1.246
H -0.437 -0.195 0.560
H -2.889 -0.471 0.242

**N[C@H]1NC(=O)[C@H]1C1CCC1, C7H12N2O**

Frequencies (harmonic, cm-1): 78, 90, 100, 162, 186, 267, 323, 384, 400, 466, 514, 536, 636, 730, 750, 773, 808, 823, 878, 900, 929, 935, 945, 967, 1010, 1044, 1106, 1135, 1167, 1187, 1208, 1215, 1244, 1259, 1262, 1268, 1276, 1291, 1296, 1347, 1378, 1388, 1450, 1483, 1491, 1519, 1664, 1842, 3051, 3063, 3066, 3070, 3077, 3087, 3108, 3122, 3137, 3522, 3601, 3613
Zero-point energy: 119.6 kcal/mol
Entropy at 298.15 K (vibrations below 60 cm^-1 counted as 60): 401.6 J/(mol K)
Rotational constants (GHz): 1.974, 1.160, 0.879

22
N[C@H]1NC(=O)[C@H]1C1CCC1
N 1.306 1.874 -0.941
C 1.739 1.083 0.168
N 1.210 1.395 1.513
C 0.696 0.144 1.738
O 0.163 -0.356 2.695
C 1.075 -0.317 0.323
C -0.077 -0.666 -0.589
C -0.882 -1.941 -0.248
C -2.157 -1.208 -0.717
C -1.408 0.126 -0.513
H 1.774 2.769 -0.965
H 0.309 2.035 -0.911
H 2.828 1.044 0.156
H 1.423 2.131 2.168
H 1.803 -1.129 0.344
H 0.273 -0.699 -1.623
H -0.603 -2.865 -0.750
H -0.897 -2.100 0.830
H -3.069 -1.366 -0.149
H -2.355 -1.391 -1.772
H -1.575 0.520 0.490
H -1.574 0.915 -1.245